Proton affinities of C=CCC1CN1[N+](=O)[O-] (calculated, gas phase, 298.15 K, from a machine-learned potential, ±0.5 kcal/mol):

ion formed: atom | proton affinity (kcal/mol)
- C=CCC1C[NH+]1[N+](=O)[O-]: N | 197.2